Calculated bond dissociation enthalpies (isolated molecules, 298.15 K, from a machine-learned potential, ±0.5 kcal/mol)

**CP(C)c1nnco1**

bond,radicals formed,bond dissociation enthalpy (kcal/mol)
C-P,methyl radical ([CH3]) + C[P]c1nnco1,71.5
C-P,C[P]C + [c]1nnco1,96.4
C-H,[CH2]P(C)c1nnco1 + hydrogen atom ([H]),99.0
C-H,CP(C)c1nn[c]o1 + hydrogen atom ([H]),120.5

**CSCC(=O)OC(=O)Cc1ccncc1**

bond,radicals formed,bond dissociation enthalpy (kcal/mol)
C-S,C[S] + [CH2]C(=O)OC(=O)Cc1ccncc1,70.0
C-S,methyl radical ([CH3]) + O=C(C[S])OC(=O)Cc1ccncc1,76.7
C-C,CSCC(=O)O[C]=O + [CH2]c1ccncc1,80.3
C-C,[CH2]SC + O=[C]OC(=O)Cc1ccncc1,84.5
C-H,CS[CH]C(=O)OC(=O)Cc1ccncc1 + hydrogen atom ([H]),85.8
C-H,CSCC(=O)OC(=O)[CH]c1ccncc1 + hydrogen atom ([H]),88.5
C-O,CSCC([O])=O + O=[C]Cc1ccncc1,89.5
C-O,CSC[C]=O + [O]C(=O)Cc1ccncc1,92.1
C-H,[CH2]SCC(=O)OC(=O)Cc1ccncc1 + hydrogen atom ([H]),95.2
C-C,[CH2]C(=O)OC(=O)CSC + [c]1ccncc1,99.3
C-H,CSCC(=O)OC(=O)Cc1c[c]ncc1 + hydrogen atom ([H]),107.5
C-H,CSCC(=O)OC(=O)Cc1[c]cncc1 + hydrogen atom ([H]),113.7